# Calculated conformers (isolated molecules, atoms numbered as in the SMILES, hydrogens last, ±0.1 kcal/mol)

## O=C(O)CCC(=O)OCCl

conformer: shape, ΔE (kcal/mol)
1: O1-C2-O3-H11 1°; O1-C2-C4-C5 -8°; C2-C4-C5-C6 -66°; C4-C5-C6-O7 -18°; C5-C6-O8-C9 176°, 0.00
2: O1-C2-O3-H11 0°; O1-C2-C4-C5 1°; C2-C4-C5-C6 180°; C4-C5-C6-O7 -5°; C5-C6-O8-C9 176°, 1.10
3: O1-C2-O3-H11 0°; O1-C2-C4-C5 -8°; C2-C4-C5-C6 -66°; C4-C5-C6-O7 -17°; C5-C6-O8-C9 180°, 1.86
4: O1-C2-O3-H11 0°; O1-C2-C4-C5 0°; C2-C4-C5-C6 -178°; C4-C5-C6-O7 70°; C5-C6-O8-C9 175°, 2.14
5: O1-C2-O3-H11 -1°; O1-C2-C4-C5 -1°; C2-C4-C5-C6 59°; C4-C5-C6-O7 -153°; C5-C6-O8-C9 -179°, 2.76

## C[Si](C)(C)C(=O)CC(=O)C(N)=O

1: C1-Si2-C5-O6 -52°; Si2-C5-C7-C8 -123°; C5-C7-C8-O9 -121°; C7-C8-C10-N11 -180°; C8-C10-N11-H24 3°, 0.00
2: C1-Si2-C5-O6 6°; Si2-C5-C7-C8 -147°; C5-C7-C8-O9 -116°; C7-C8-C10-N11 -177°; C8-C10-N11-H24 177°, 0.87
3: C1-Si2-C5-O6 -66°; Si2-C5-C7-C8 -62°; C5-C7-C8-O9 -2°; C7-C8-C10-N11 177°; C8-C10-N11-H24 180°, 2.04

## CC(C)(CC(F)F)c1nc[nH]c1C#N

1: C1-C2-C4-C5 173°; C2-C4-C5-F6 -179°; C1-C2-C8-N9 60°, 0.00
2: C1-C2-C4-C5 175°; C2-C4-C5-F6 -73°; C1-C2-C8-N9 114°, 0.03
3: C1-C2-C4-C5 -172°; C2-C4-C5-F6 -46°; C1-C2-C8-N9 -65°, 0.81
4: C1-C2-C4-C5 -55°; C2-C4-C5-F6 -70°; C1-C2-C8-N9 -121°, 1.57
5: C1-C2-C4-C5 -69°; C2-C4-C5-F6 -176°; C1-C2-C8-N9 134°, 1.72

## C#Cc1ccnc(NC(C)=O)c1

1: N6-C7-N8-C9 -180°; C7-N8-C9-C10 179°, 0.00
2: N6-C7-N8-C9 1°; C7-N8-C9-C10 0°, 3.73
3: N6-C7-N8-C9 180°; C7-N8-C9-C10 0°, 4.69

## O=CN(CCO)C(=O)O

1: O1-C2-N3-C4 177°; C2-N3-C4-C5 -90°; N3-C4-C5-O6 64°; C4-C5-O6-H15 -168°; C2-N3-C7-O8 175°; hydrogen bond O9-H···O1 1.65 Å, 0.00
2: O1-C2-N3-C4 -2°; C2-N3-C4-C5 -87°; N3-C4-C5-O6 -53°; C4-C5-O6-H15 -43°; C2-N3-C7-O8 176°, 1.23
3: O1-C2-N3-C4 179°; C2-N3-C4-C5 -92°; N3-C4-C5-O6 -52°; C4-C5-O6-H15 -34°; C2-N3-C7-O8 178°; hydrogen bond O6-H···O8 2.10 Å; hydrogen bond O9-H···O1 1.66 Å, 1.29
4: O1-C2-N3-C4 -179°; C2-N3-C4-C5 -113°; N3-C4-C5-O6 -97°; C4-C5-O6-H15 52°; C2-N3-C7-O8 178°; hydrogen bond O6-H···O8 1.94 Å; hydrogen bond O9-H···O1 1.65 Å, 1.34
5: O1-C2-N3-C4 6°; C2-N3-C4-C5 -81°; N3-C4-C5-O6 80°; C4-C5-O6-H15 -26°; C2-N3-C7-O8 179°; hydrogen bond O6-H···O1 1.96 Å, 1.96

## C=C(/C=C\c1ccc(F)cc1)C(F)F

1: C1-C2-C3-C4 -49°; C3-C4-C5-C6 -45°; C1-C2-C12-F13 -124°, 0.00
2: C1-C2-C3-C4 50°; C3-C4-C5-C6 -140°; C1-C2-C12-F13 2°, 0.83
3: C1-C2-C3-C4 180°; C3-C4-C5-C6 -92°; C1-C2-C12-F13 120°, 3.66